Heats of reaction (calculated, gas phase, 298.15 K, machine-learned potential, ±0.7 kcal/mol)

reaction: reaction enthalpy (kcal/mol)
- CC(=O)COC(=O)NCN(C)C + ClCl ⇌ CN(C)CNC(=O)OCC(=O)CCl + Cl: -23.9
- CC(=O)COC(=O)NCN(C)C + O ⇌ CC(=O)COC(=O)O + CN(C)CN: 9.9
- c1cc2nocc2cn1 + O[N+](=O)[O-] ⇌ O=[N+]([O-])c1onc2ccncc12 + O: -20.1
- c1cc2nocc2cn1 + ClCl ⇌ Clc1onc2ccncc12 + Cl: -26.0
- O=C(Oc1cccc(CCO)c1)C1CCSC1 + OO ⇌ O=C(Oc1cccc(CCO)c1)C1CCS(=O)C1 + O: -52.0
- O=C(Oc1cccc(CCO)c1)C1CCSC1 + ClCl ⇌ O=C(Oc1cccc(CCO)c1)C1CCSC1Cl + Cl: -29.3